**Computed geometry of C=C[C@@H]1CC[C@@H](C(F)(F)F)CC1, C9H13F3 (gas phase, Å, at the energy minimum)**

Rotational constants (GHz): 2.387, 0.441, 0.413

25
C=C[C@@H]1CC[C@@H](C(F)(F)F)CC1 C9H13F3
H -0.3535 1.7503 1.3181
H 1.8182 0.6520 1.7539
H -0.2071 -3.5587 -1.7004
C 0.3444 1.5981 0.4896
H -1.5310 -4.4146 -0.7368
H 1.1746 -1.6851 1.1830
C -1.2223 -0.0003 -0.6436
H -1.8246 -2.4441 0.6502
H 0.2475 1.2285 -1.6225
F 1.7701 3.1889 1.4948
H -0.1980 -0.7852 1.8048
F 2.0126 2.8596 -0.6203
H 0.4040 -1.3087 -1.1333
C 0.4962 -0.8607 0.9612
F 0.2926 3.9284 0.1146
H 2.0233 0.3407 0.0362
C 1.1066 2.8936 0.3678
H -1.7660 -0.2114 -1.5651
C -0.4476 1.3052 -0.7825
H -1.9699 0.1007 0.1502
C 1.2797 0.4403 0.8307
C -1.0850 -2.4406 -0.1460
C -0.3021 -1.1759 -0.3061
H -1.1280 2.1281 -0.9991
C -0.9346 -3.5289 -0.8994